# Deprotonation enthalpies (computed, gas phase, 298.15 K, ±0.5 kcal/mol)

## Cc1ccc(N)nn1

ion formed,atom,deprotonation enthalpy (kcal/mol)
Cc1ccc([NH-])nn1,N,358.4

## Cc1ccc(S)nn1

ion formed,atom,deprotonation enthalpy (kcal/mol)
Cc1ccc([S-])nn1,S,335.9

## Fc1ccc(S)nn1

ion formed,atom,deprotonation enthalpy (kcal/mol)
Fc1ccc([S-])nn1,S,330.5

## N#Cc1ccc(N)nn1

ion formed,atom,deprotonation enthalpy (kcal/mol)
N#Cc1ccc([NH-])nn1,N,339.2

## NCc1ccc(F)nn1

ion formed,atom,deprotonation enthalpy (kcal/mol)
[NH-]Cc1ccc(F)nn1,N,379.8

## NCc1ccc(N)nn1

ion formed,atom,deprotonation enthalpy (kcal/mol)
[NH-]c1ccc(CN)nn1,N,355.2
[NH-]Cc1ccc(N)nn1,N,386.2